Electron affinities of radicals, computed (gas phase, 298.15 K, machine-learned potential, ±0.02 eV):

radical,anion,electron affinity (eV)
CC(C)(C)N1CCc2c(C(F)F)nc3nc(N[NH])nnc3c21,CC(C)(C)N1CCc2c(C(F)F)nc3nc(N[NH-])nnc3c21,1.897
[CH2]C(=O)NCc1ccc(C(F)(F)F)cc1,[CH2-]C(=O)NCc1ccc(C(F)(F)F)cc1,1.945
CC(C)(C)COC(=O)[C](O)C#N,CC(C)(C)COC(=O)[C-](O)C#N,2.261
CC(C)(C)N1CCc2c(C(F)F)nc3nc([N]N)nnc3c21,CC(C)(C)N1CCc2c(C(F)F)nc3nc([N-]N)nnc3c21,2.332
N#Cc1cccc(O[CH]C=O)c1,N#Cc1cccc(O[CH-]C=O)c1,2.377
[O]CCc1cc(CCl)on1,[O-]CCc1cc(CCl)on1,2.439
CCCN(C)C(=O)[CH]C(F)(F)F,CCCN(C)C(=O)[CH-]C(F)(F)F,2.515
CC(=O)[N]Cc1ccc(C(F)(F)F)cc1,CC(=O)[N-]Cc1ccc(C(F)(F)F)cc1,3.126
CC(C)(C)COC(=O)C([O])C#N,CC(C)(C)COC(=O)C([O-])C#N,3.379
[O]C(=O)c1nc(F)cs1,O=C([O-])c1nc(F)cs1,4.176